**Calculated geometry and vibrations (isolated molecules, Å, at the energy minimum)**

**CC(=O)CC(=O)/C=C/[C@@H](O)Oc1ccccc1, C13H14O4**

Vibrational wavenumbers, cm⁻¹: 22, 29, 41, 47, 70, 73, 121, 143, 152, 161, 175, 222, 283, 310, 324, 365, 395, 420, 437, 485, 517, 522, 546, 559, 612, 634, 652, 698, 704, 767, 803, 830, 839, 854, 895, 910, 917, 981, 999, 1003, 1011, 1018, 1045, 1049, 1054, 1075, 1105, 1136, 1164, 1171, 1198, 1220, 1234, 1263, 1275, 1301, 1318, 1331, 1342, 1361, 1391, 1402, 1445, 1472, 1481, 1487, 1493, 1532, 1639, 1651, 1701, 1729, 1774, 3044, 3080, 3084, 3115, 3154, 3168, 3173, 3178, 3185, 3192, 3205, 3212, 3225, 3803
Zero-point energy: 154.7 kcal/mol
Entropy at 298.15 K (vibrations below 60 cm^-1 counted as 60): 555.3 J/(mol K)
Rotational constants (GHz): 1.252, 0.170, 0.167

31
CC(=O)CC(=O)/C=C/[C@@H](O)Oc1ccccc1 C13H14O4
C -0.0625 4.6851 -2.6328
C 0.2550 3.8225 -1.4449
O 1.3445 3.3268 -1.2632
C -0.8928 3.5777 -0.4729
C -1.8222 2.5143 -1.0423
O -2.8262 2.8344 -1.6476
C -1.4574 1.0911 -0.8974
C -0.3046 0.6654 -0.3754
C 0.0866 -0.7772 -0.3381
O 1.0907 -1.0590 -1.2715
O 0.5024 -1.0241 0.9837
C 0.5691 -2.3325 1.3987
C 0.6832 -2.5167 2.7744
C 0.7500 -3.8004 3.2934
C 0.6998 -4.9057 2.4475
C 0.5933 -4.7095 1.0780
C 0.5344 -3.4255 0.5390
H 0.7412 4.6306 -3.3596
H -0.1846 5.7161 -2.2980
H -1.0102 4.3797 -3.0759
H -0.4792 3.2743 0.4850
H -1.4870 4.4823 -0.3629
H -2.1853 0.3958 -1.2971
H 0.4380 1.3585 0.0032
H -0.7503 -1.4264 -0.5981
H 1.8135 -0.4386 -1.1349
H 0.7116 -1.6471 3.4149
H 0.8360 -3.9380 4.3620
H 0.7494 -5.9057 2.8528
H 0.5676 -5.5589 0.4100
H 0.4957 -3.2891 -0.5302

**CC(=O)CC(=O)/C=C/[C@@H](O)[SiH3], C7H12O3Si**

Vibrational wavenumbers, cm⁻¹: 33, 35, 57, 91, 129, 137, 147, 158, 179, 223, 245, 306, 343, 376, 458, 479, 502, 535, 566, 624, 686, 697, 757, 825, 844, 892, 916, 929, 952, 960, 969, 1013, 1032, 1054, 1123, 1137, 1151, 1226, 1243, 1275, 1287, 1318, 1341, 1402, 1402, 1471, 1480, 1488, 1678, 1720, 1771, 2245, 2267, 2275, 3043, 3044, 3083, 3114, 3152, 3164, 3168, 3190, 3810
Zero-point energy: 110.4 kcal/mol
Entropy at 298.15 K (vibrations below 60 cm^-1 counted as 60): 488.4 J/(mol K)
Rotational constants (GHz): 1.369, 0.537, 0.424

23
CC(=O)CC(=O)/C=C/[C@@H](O)[SiH3] C7H12O3Si
C -1.8197 -2.5821 -1.0993
C -1.8071 -1.1421 -0.6713
O -1.7441 -0.2235 -1.4581
C -1.8572 -0.8921 0.8293
C -0.4839 -1.1474 1.4423
O -0.2440 -2.2161 1.9720
C 0.5532 -0.1089 1.3392
C 0.4008 1.0322 0.6537
C 1.4713 2.0434 0.4403
O 2.6525 1.8180 1.2019
Si 1.9033 2.1785 -1.4099
H -2.8060 -3.0024 -0.8980
H -1.5983 -2.6596 -2.1586
H -1.1047 -3.1548 -0.5083
H -2.1875 0.1287 1.0005
H -2.5396 -1.5966 1.3003
H 1.4812 -0.3444 1.8432
H -0.5356 1.2401 0.1473
H 1.0955 3.0196 0.7594
H 3.0828 1.0250 0.8710
H 0.6793 2.3007 -2.2222
H 2.6288 0.9393 -1.7584
H 2.7793 3.3446 -1.6160

**CC(=O)CC(=O)/C=C\[C@@H](O)[SiH3], C7H12O3Si**

Vibrational wavenumbers, cm⁻¹: 23, 32, 49, 65, 124, 140, 149, 161, 234, 236, 272, 338, 389, 412, 497, 533, 544, 606, 621, 655, 674, 740, 773, 813, 850, 891, 923, 930, 934, 958, 961, 1010, 1018, 1052, 1117, 1126, 1156, 1197, 1258, 1268, 1282, 1321, 1401, 1453, 1469, 1476, 1478, 1484, 1641, 1715, 1777, 2243, 2266, 2276, 3043, 3048, 3082, 3112, 3141, 3156, 3168, 3178, 3616
Zero-point energy: 110.9 kcal/mol
Entropy at 298.15 K (vibrations below 60 cm^-1 counted as 60): 482.4 J/(mol K)
Rotational constants (GHz): 1.739, 0.460, 0.452

23
CC(=O)CC(=O)/C=C\[C@@H](O)[SiH3] C7H12O3Si
C 2.0003 -2.2887 1.5065
C 2.0557 -1.8704 0.0652
O 3.0340 -1.3736 -0.4429
C 0.7736 -2.0687 -0.7374
C -0.1335 -0.8768 -0.4911
O -1.0498 -0.9708 0.3132
C 0.2455 0.3546 -1.1987
C -0.4366 1.5153 -1.2621
C -1.7659 1.8988 -0.7199
O -2.7439 0.8841 -0.6156
Si -1.5287 2.7550 0.9718
H 1.1132 -1.8681 1.9815
H 1.9057 -3.3739 1.5608
H 2.9001 -1.9710 2.0228
H 0.2474 -2.9615 -0.4089
H 1.0408 -2.1301 -1.7896
H 1.2127 0.3121 -1.6831
H 0.0747 2.3312 -1.7637
H -2.1859 2.6521 -1.3908
H -2.3449 0.1546 -0.1154
H -1.0282 1.7521 1.9290
H -0.5550 3.8611 0.8575
H -2.8316 3.2826 1.4109

**CC(=O)CC(=O)/C=C/[C@@H](O)c1ccco1, C11H12O4**

Vibrational wavenumbers, cm⁻¹: 29, 34, 53, 60, 74, 122, 135, 151, 158, 165, 222, 265, 284, 359, 368, 423, 453, 495, 534, 558, 601, 608, 641, 692, 752, 787, 818, 841, 852, 894, 898, 899, 922, 955, 1004, 1022, 1036, 1054, 1060, 1095, 1119, 1142, 1173, 1210, 1224, 1242, 1270, 1274, 1300, 1318, 1328, 1349, 1401, 1402, 1445, 1472, 1482, 1489, 1546, 1639, 1700, 1727, 1771, 3019, 3043, 3089, 3114, 3159, 3168, 3176, 3192, 3252, 3266, 3292, 3824
Zero-point energy: 132.9 kcal/mol
Entropy at 298.15 K (vibrations below 60 cm^-1 counted as 60): 522.8 J/(mol K)
Rotational constants (GHz): 1.006, 0.335, 0.278

27
CC(=O)CC(=O)/C=C/[C@@H](O)c1ccco1 C11H12O4
C 1.3739 -1.0309 -3.4844
C 0.2483 -0.7631 -2.5283
O -0.0609 -1.5297 -1.6431
C -0.4747 0.5660 -2.7065
C 0.3141 1.6444 -1.9758
O 1.1325 2.3143 -2.5756
C 0.1256 1.8117 -0.5228
C -0.6985 1.0668 0.2187
C -0.7952 1.1845 1.7049
O -2.1618 1.4381 2.0201
C -0.3168 -0.0771 2.3392
C 0.1111 -1.2735 1.8659
C 0.3921 -2.0774 3.0195
C 0.1069 -1.3091 4.0961
O -0.3262 -0.0778 3.7052
H 2.0259 -0.1588 -3.5416
H 1.9292 -1.9100 -3.1747
H 0.9617 -1.1866 -4.4823
H -0.4945 0.8472 -3.7566
H -1.4839 0.4719 -2.3157
H 0.7507 2.5737 -0.0733
H -1.3201 0.2991 -0.2237
H -0.1762 2.0182 2.0517
H -2.2786 1.2718 2.9591
H 0.2045 -1.5510 0.8295
H 0.7556 -3.0891 3.0383
H 0.1554 -1.4737 5.1562